# Isomers (calculated, isolated molecules, 298.15 K)

## C5H6O4S (±0.8 kJ/mol)

isomer: relative enthalpy (kJ/mol)
- O=C(O)COC(=O)/C=C\S: 0
- O=C(O)COC(=O)/C=C/S: 6

## C2H3BrN4O (±1.5 kJ/mol)

- ONc1n[nH]nc1Br: 67
- NNc1nnc(Br)o1: 0

## C4H8ClNO2S2 (±1.9 kJ/mol)

- NS(=O)(=O)[C@@H]1CS[C@@H](Cl)C1: 0
- NS(=O)(=O)[C@@]1(Cl)CCSC1: 9

## C12H19F (±1 kJ/mol)

- F[C@@H]1CCC[C@@H]2CC[C@]23CCC[C@H]13: 8
- F[C@@H]1CCC[C@@H]2CC[C@@]23CCC[C@@H]13: 0
- F[C@@H]1CCC[C@@H]2CC[C@]23CCC[C@@H]13: 85
- F[C@@H]1CCC[C@H]2CC[C@@]23CCC[C@H]13: 86

## C11H10ClNO3 (±1.1 kJ/mol)

- O=C[C@@H](/C=C/c1ccc([N+](=O)[O-])cc1)CCl: 0
- O=C[C@@H](/C=C\c1ccc([N+](=O)[O-])cc1)CCl: 6

## C6H7F2NO2 (±0.9 kJ/mol)

- COC(=O)/N=C/C=C\C(F)F: 9
- COC(=O)/N=C/C=C/C(F)F: 0
- COC(=O)/N=C\C=C/C(F)F: 19
- COC(=O)/N=C\C=C\C(F)F: 8